Tautomeric equilibria, calculated (gas phase, 298.15 K, ±0.5 kcal/mol)

tautomer A: tautomer B; ΔH (A to B) (kcal/mol); ΔG (A to B) (kcal/mol)
CC(C)(C)C1CC(F)CC=C1O: CC(C)(C)C1CC(F)CCC1=O; -11.7; -11.9
CC(C)(C)C1=C(O)CCC(F)C1: CC(C)(C)C1CC(F)CCC1=O; -12.4; -12.2